A relaxed molecule: calculated positions (bohr); atoms in the order of the SMILES, hydrogens last

atom x y z
C1 -0.805 -7.352 0.531
C2 -1.289 -5.160 0.152
C3 -1.864 -2.516 -0.253
C4 -3.813 -1.291 1.587
O5 -5.979 -1.673 2.121
N6 -2.062 0.439 2.353
C7 0.023 -0.541 0.831
C8 1.081 1.313 -1.044
O9 2.275 3.252 0.328
C10 3.260 5.136 -1.283
H11 -0.399 -9.287 0.863
H12 -2.366 -2.145 -2.217
H13 -2.143 1.840 3.633
H14 1.522 -1.381 1.960
H15 2.434 0.358 -2.293
H16 -0.451 2.088 -2.208
H17 4.154 6.551 -0.096
H18 1.758 6.022 -2.391
H19 4.663 4.344 -2.576

SMILES: C#C[C@H]1C(=O)N[C@@H]1COC